Computed conformers of N[C@H](C=O)[C@H]1[C@@H](Br)NC[C@@H](S)CC[C@H]1C(=O)O (gas phase, atoms numbered as in the SMILES, hydrogens last, ±0.1 kcal/mol)

conformer: shape | energy above the lowest (kcal/mol)
1: H18-N1-C2-C3 37°; N1-C2-C3-O4 -159°; N1-C2-C5-C6 -40°; C9-C10-S11-H28 -166°; C13-C14-C15-O16 154°; hydrogen bond N1-H···O16 2.07 Å; hydrogen bond N8-H···N1 2.24 Å | 0.00
2: H18-N1-C2-C3 -61°; N1-C2-C3-O4 -11°; N1-C2-C5-C6 -167°; C9-C10-S11-H28 52°; C13-C14-C15-O16 170° | 3.17
3: H18-N1-C2-C3 39°; N1-C2-C3-O4 -27°; N1-C2-C5-C6 -164°; C9-C10-S11-H28 -175°; C13-C14-C15-O16 -19° | 4.05
4: H18-N1-C2-C3 57°; N1-C2-C3-O4 -12°; N1-C2-C5-C6 -179°; C9-C10-S11-H28 -59°; C13-C14-C15-O16 166° | 4.47
5: H18-N1-C2-C3 -176°; N1-C2-C3-O4 -174°; N1-C2-C5-C6 -74°; C9-C10-S11-H28 67°; C13-C14-C15-O16 35°; hydrogen bond N1-H···N8 2.24 Å | 4.73